Electron affinities of radicals (calculated, isolated molecules, 298.15 K, machine-learned potential, ±0.5 kcal/mol):

radical	anion	electron affinity (kcal/mol)
CC(C)(C)c1cc(C[NH])ccn1	CC(C)(C)c1cc(C[NH-])ccn1	28.2
CCOC1(C([NH])=O)CCCCCN1	CCOC1(C([NH-])=O)CCCCCN1	72.2
CCOC1(C(N)=O)CCCCC[N]1	CCOC1(C(N)=O)CCCCC[N-]1	42.0
C[N]c1ncnc(S)n1	C[N-]c1ncnc(S)n1	71.8
CNc1ncnc([S])n1	CNc1ncnc([S-])n1	67.8
[O]B(O)c1nccc(Cl)n1	[O-]B(O)c1nccc(Cl)n1	78.0